## Isomers of C3H3F3OS, calculated (gas phase, 298.15 K, from a machine-learned potential, ±1.5 kJ/mol)

{"isomer": "FC(F)(F)O/C=C\\S", "delta_h_relative_to_the_lowest_isomer_listed_kj_per_mol": 31}
{"isomer": "CC(=S)OC(F)(F)F", "delta_h_relative_to_the_lowest_isomer_listed_kj_per_mol": 0}